Calculated forces (±0.009 eV/Å), one bond to hydrogen stretched or pressed. Atoms in the order of the SMILES, hydrogens last

molecule	bond	relaxed length (Å)	length (Å)	force on H, away from its neighbour (eV/Å)	energy above the relaxed shape (eV)
C=CCC(O)(O)OC(C)=O	O5–H16	0.969	0.892	4.884	0.171